Calculated deprotonation enthalpies (gas phase, 298.15 K, machine-learned potential, ±1.8 kJ/mol)

COC(=O)CC=O:

ion formed,atom,deprotonation enthalpy (kJ/mol)
COC(=O)[CH-]C=O,C,1417.1

CC(CN)N=[N+]=[N-]:

ion formed,atom,deprotonation enthalpy (kJ/mol)
CC(C[NH-])N=[N+]=[N-],N,1617.4

CC(=O)Oc1nc(N)c[nH]1:

ion formed,atom,deprotonation enthalpy (kJ/mol)
CC(=O)Oc1nc(N)c[n-]1,N,1423.5
[CH2-]C(=O)Oc1nc(N)c[nH]1,C,1481.4
CC(=O)Oc1nc([NH-])c[nH]1,N,1558.5

CC(=O)NC(N)=S:

ion formed,atom,deprotonation enthalpy (kJ/mol)
CC(=O)NC([NH-])=S,N,1422.3
CC(=O)[N-]C(N)=S,N,1427.1
[CH2-]C(=O)NC(N)=S,C,1467.9

N=C(N)Cc1ccc(Cl)cc1:

ion formed,atom,deprotonation enthalpy (kJ/mol)
N=C([NH-])Cc1ccc(Cl)cc1,N,1500.3